Enthalpies of isomers of C10H6F3NO3 (calculated, gas phase, 298.15 K, from a machine-learned potential, ±3 kJ/mol)

isomer: enthalpy above the lowest of these (kJ/mol)
FC(F)(F)Oc1cc(Oc2ccccc2)no1: 212.8
NC(=O)C(=O)C(=O)c1ccc(C(F)(F)F)cc1: 0.0